# Acidities (calculated, isolated molecules, 298.15 K, ±0.5 kcal/mol)

## CN1CCN(S)CC1

ion formed	atom	deprotonation enthalpy (kcal/mol)
CN1CCN([S-])CC1	S	350.6

## CN1CCNCC1

ion formed	atom	deprotonation enthalpy (kcal/mol)
CN1CC[N-]CC1	N	389.0

## COC(=O)N1CCN(C(N)=O)CC1

ion formed	atom	deprotonation enthalpy (kcal/mol)
COC(=O)N1CCN(C([NH-])=O)CC1	N	353.7

## COC(=O)N1CCN(CN)CC1

ion formed	atom	deprotonation enthalpy (kcal/mol)
COC(=O)N1CCN(C[NH-])CC1	N	384.9